## Conformers, calculated (isolated molecules, atoms numbered as in the SMILES, hydrogens last, from a machine-learned potential, ±0.004 eV)

### CN(C)COC(=O)[C@H](N)c1ccccc1

{"conformer": "1", "shape": "C1-N2-C4-O5 -67°; N2-C4-O5-C6 98°; C4-O5-C6-O7 9°; O5-C6-C8-N9 -161°; C6-C8-N9-H25 -33°", "delta_e_ev": 0.000}
{"conformer": "2", "shape": "C1-N2-C4-O5 -68°; N2-C4-O5-C6 97°; C4-O5-C6-O7 9°; O5-C6-C8-N9 -163°; C6-C8-N9-H25 -30°", "delta_e_ev": 0.002}
{"conformer": "3", "shape": "C1-N2-C4-O5 -65°; N2-C4-O5-C6 167°; C4-O5-C6-O7 6°; O5-C6-C8-N9 -157°; C6-C8-N9-H25 -153°", "delta_e_ev": 0.033}
{"conformer": "4", "shape": "C1-N2-C4-O5 65°; N2-C4-O5-C6 172°; C4-O5-C6-O7 5°; O5-C6-C8-N9 -155°; C6-C8-N9-H25 -154°", "delta_e_ev": 0.034}
{"conformer": "5", "shape": "C1-N2-C4-O5 -65°; N2-C4-O5-C6 167°; C4-O5-C6-O7 4°; O5-C6-C8-N9 -169°; C6-C8-N9-H25 -72°", "delta_e_ev": 0.056}

### COC(=O)[C@H](N)C(=O)OCC#N

{"conformer": "1", "shape": "C1-O2-C3-O4 2°; O2-C3-C5-N6 160°; C3-C5-N6-H17 -76°; C3-C5-C7-O8 84°; C5-C7-O9-C10 171°", "delta_e_ev": 0.000}
{"conformer": "2", "shape": "C1-O2-C3-O4 2°; O2-C3-C5-N6 -135°; C3-C5-N6-H17 -46°; C3-C5-C7-O8 133°; C5-C7-O9-C10 -177°", "delta_e_ev": 0.032}
{"conformer": "3", "shape": "C1-O2-C3-O4 3°; O2-C3-C5-N6 -140°; C3-C5-N6-H17 -158°; C3-C5-C7-O8 131°; C5-C7-O9-C10 -179°", "delta_e_ev": 0.048}
{"conformer": "4", "shape": "C1-O2-C3-O4 2°; O2-C3-C5-N6 61°; C3-C5-N6-H17 176°; C3-C5-C7-O8 129°; C5-C7-O9-C10 -179°", "delta_e_ev": 0.069}
{"conformer": "5", "shape": "C1-O2-C3-O4 0°; O2-C3-C5-N6 -58°; C3-C5-N6-H17 -73°; C3-C5-C7-O8 97°; C5-C7-O9-C10 173°", "delta_e_ev": 0.071}

### COC(=O)[C@H](N)C(=O)OCC(C)=O

{"conformer": "1", "shape": "C1-O2-C3-O4 7°; O2-C3-C5-N6 -158°; C3-C5-N6-H18 -140°; C3-C5-C7-O8 105°; C5-C7-O9-C10 168°; hydrogen bond N6-H···O4 2.19 Å", "delta_e_ev": 0.000}
{"conformer": "2", "shape": "C1-O2-C3-O4 7°; O2-C3-C5-N6 -175°; C3-C5-N6-H18 66°; C3-C5-C7-O8 -107°; C5-C7-O9-C10 -171°", "delta_e_ev": 0.018}
{"conformer": "3", "shape": "C1-O2-C3-O4 1°; O2-C3-C5-N6 170°; C3-C5-N6-H18 -75°; C3-C5-C7-O8 77°; C5-C7-O9-C10 -177°", "delta_e_ev": 0.021}
{"conformer": "4", "shape": "C1-O2-C3-O4 4°; O2-C3-C5-N6 -165°; C3-C5-N6-H18 -39°; C3-C5-C7-O8 27°; C5-C7-O9-C10 -166°", "delta_e_ev": 0.021}
{"conformer": "5", "shape": "C1-O2-C3-O4 0°; O2-C3-C5-N6 173°; C3-C5-N6-H18 66°; C3-C5-C7-O8 -119°; C5-C7-O9-C10 179°", "delta_e_ev": 0.050}

### COC(=O)[C@H](N)C(=O)OCCO

{"conformer": "1", "shape": "C1-O2-C3-O4 2°; O2-C3-C5-N6 -134°; C3-C5-N6-H17 -45°; C3-C5-C7-O8 136°; C5-C7-O9-C10 177°; hydrogen bond O12-H···O8 1.94 Å", "delta_e_ev": 0.000}
{"conformer": "2", "shape": "C1-O2-C3-O4 3°; O2-C3-C5-N6 -163°; C3-C5-N6-H17 -43°; C3-C5-C7-O8 23°; C5-C7-O9-C10 -172°; hydrogen bond O12-H···O8 2.27 Å", "delta_e_ev": 0.046}
{"conformer": "3", "shape": "C1-O2-C3-O4 4°; O2-C3-C5-N6 -155°; C3-C5-N6-H17 -164°; C3-C5-C7-O8 4°; C5-C7-O9-C10 -174°; hydrogen bond O12-H···O8 1.94 Å", "delta_e_ev": 0.049}
{"conformer": "4", "shape": "C1-O2-C3-O4 1°; O2-C3-C5-N6 166°; C3-C5-N6-H17 -78°; C3-C5-C7-O8 80°; C5-C7-O9-C10 175°", "delta_e_ev": 0.051}

### COC(=O)[C@H](N)C(=O)OCCc1ccccc1

{"conformer": "1", "shape": "C1-O2-C3-O4 0°; O2-C3-C5-N6 168°; C3-C5-N6-H22 33°; C3-C5-C7-O8 86°; C5-C7-O9-C10 172°", "delta_e_ev": 0.000}
{"conformer": "2", "shape": "C1-O2-C3-O4 3°; O2-C3-C5-N6 -137°; C3-C5-N6-H22 -158°; C3-C5-C7-O8 138°; C5-C7-O9-C10 -178°", "delta_e_ev": 0.033}
{"conformer": "3", "shape": "C1-O2-C3-O4 1°; O2-C3-C5-N6 -172°; C3-C5-N6-H22 -89°; C3-C5-C7-O8 96°; C5-C7-O9-C10 180°", "delta_e_ev": 0.051}
{"conformer": "4", "shape": "C1-O2-C3-O4 0°; O2-C3-C5-N6 168°; C3-C5-N6-H22 -81°; C3-C5-C7-O8 83°; C5-C7-O9-C10 177°", "delta_e_ev": 0.062}
{"conformer": "5", "shape": "C1-O2-C3-O4 1°; O2-C3-C5-N6 173°; C3-C5-N6-H22 58°; C3-C5-C7-O8 -116°; C5-C7-O9-C10 178°", "delta_e_ev": 0.071}

### COC(=O)[C@H](N)C(=O)OCCl

{"conformer": "1", "shape": "C1-O2-C3-O4 1°; O2-C3-C5-N6 169°; C3-C5-N6-H16 -81°; C3-C5-C7-O8 85°; C5-C7-O9-C10 174°", "delta_e_ev": 0.000}
{"conformer": "2", "shape": "C1-O2-C3-O4 2°; O2-C3-C5-N6 -136°; C3-C5-N6-H16 -162°; C3-C5-C7-O8 131°; C5-C7-O9-C10 -176°", "delta_e_ev": 0.006}
{"conformer": "3", "shape": "C1-O2-C3-O4 0°; O2-C3-C5-N6 61°; C3-C5-N6-H16 178°; C3-C5-C7-O8 130°; C5-C7-O9-C10 176°", "delta_e_ev": 0.036}
{"conformer": "4", "shape": "C1-O2-C3-O4 3°; O2-C3-C5-N6 -136°; C3-C5-N6-H16 -161°; C3-C5-C7-O8 133°; C5-C7-O9-C10 -180°", "delta_e_ev": 0.073}
{"conformer": "5", "shape": "C1-O2-C3-O4 -1°; O2-C3-C5-N6 165°; C3-C5-N6-H16 39°; C3-C5-C7-O8 81°; C5-C7-O9-C10 177°", "delta_e_ev": 0.075}